## Bond dissociation enthalpies, computed (isolated molecules, 298.15 K, some bonds left out, ±0.6 kcal/mol)

### O=S(=O)(c1ncon1)C1CCCCC1

| bond | radicals formed | bond dissociation enthalpy (kcal/mol) |
| --- | --- | --- |
| C-S | O=[S](=O)C1CCCCC1 + [c]1ncon1 | 79.2 |
| C-S | O=[S](=O)c1ncon1 + [CH]1CCCCC1 | 76.2 |
| C-H | O=S(=O)(c1n[c]on1)C1CCCCC1 + hydrogen atom ([H]) | 119.8 |
| C-H | O=S(=O)([C]1CCCCC1)c1ncon1 + hydrogen atom ([H]) | 96.4 |
| C-H | O=S(=O)(c1ncon1)C1[CH]CCCC1 + hydrogen atom ([H]) | 99.1 |
| C-H | O=S(=O)(c1ncon1)C1C[CH]CCC1 + hydrogen atom ([H]) | 99.4 |
| C-H | O=S(=O)(c1ncon1)C1CC[CH]CC1 + hydrogen atom ([H]) | 99.5 |

### O=S(=O)(c1nnc(C=NO)c(F)c1Cl)C1CCC1

| bond | radicals formed | bond dissociation enthalpy (kcal/mol) |
| --- | --- | --- |
| C-S | O=[S](=O)C1CCC1 + ON=Cc1nn[c]c(Cl)c1F | 74.3 |
| C-C | O=S(=O)(c1nn[c]c(F)c1Cl)C1CCC1 + [CH]=NO | 108.1 |
| N-O | [N]=Cc1nnc(S(=O)(=O)C2CCC2)c(Cl)c1F + hydroxyl radical ([OH]) | 63.7 |
| C-F | O=S(=O)(c1nnc(C=NO)[c]c1Cl)C1CCC1 + fluorine atom ([F]) | 121.7 |
| C-Cl | O=S(=O)(c1[c]c(F)c(C=NO)nn1)C1CCC1 + chlorine atom ([Cl]) | 94.6 |
| C-S | O=[S](=O)c1nnc(C=NO)c(F)c1Cl + [CH]1CCC1 | 77.4 |
| O-H | [O]N=Cc1nnc(S(=O)(=O)C2CCC2)c(Cl)c1F + hydrogen atom ([H]) | 83.8 |
| C-H | O=S(=O)([C]1CCC1)c1nnc(C=NO)c(F)c1Cl + hydrogen atom ([H]) | 98.9 |
| C-H | O=S(=O)(c1nnc(C=NO)c(F)c1Cl)C1[CH]CC1 + hydrogen atom ([H]) | 99.9 |
| C-H | O=S(=O)(c1nnc(C=NO)c(F)c1Cl)C1C[CH]C1 + hydrogen atom ([H]) | 100.6 |

### O=S(=O)(c1nnn[nH]1)C1CCC(S(=O)(=O)c2nccn2CO)NC1

| bond | radicals formed | bond dissociation enthalpy (kcal/mol) |
| --- | --- | --- |
| C-S | O=[S](=O)C1CCC(S(=O)(=O)c2nccn2CO)NC1 + [c]1nnn[nH]1 | 86.7 |
| C-S | O=[S](=O)c1nnn[nH]1 + O=S(=O)(c1nccn1CO)C1CC[CH]CN1 | 79.4 |
| C-S | O=S(=O)(c1nnn[nH]1)C1CC[CH]NC1 + O=[S](=O)c1nccn1CO | 73.8 |
| C-S | O=[S](=O)C1CCC(S(=O)(=O)c2nnn[nH]2)CN1 + OCn1[c]ncc1 | 88.2 |
| C-N | O=S(=O)(C1=NC=C[N]1)C1CCC(S(=O)(=O)c2nnn[nH]2)CN1 + [CH2]O | 90.0 |
| C-O | [CH2]n1ccnc1S(=O)(=O)C1CCC(S(=O)(=O)c2nnn[nH]2)CN1 + hydroxyl radical ([OH]) | 95.0 |
| N-H | O=S(=O)(C1=NN=N[N]1)C1CCC(S(=O)(=O)c2nccn2CO)NC1 + hydrogen atom ([H]) | 116.0 |
| C-H | O=S(=O)([C]1CCC(S(=O)(=O)c2nccn2CO)NC1)c1nnn[nH]1 + hydrogen atom ([H]) | 100.0 |
| C-H | O=S(=O)(c1nnn[nH]1)C1[CH]CC(S(=O)(=O)c2nccn2CO)NC1 + hydrogen atom ([H]) | 98.1 |
| C-H | O=S(=O)([C]1CCC(S(=O)(=O)c2nnn[nH]2)CN1)c1nccn1CO + hydrogen atom ([H]) | 85.6 |
| C-H | O=S(=O)(c1nnn[nH]1)C1CCC(S(=O)(=O)c2n[c]cn2CO)NC1 + hydrogen atom ([H]) | 119.3 |
| C-H | O=S(=O)(c1nnn[nH]1)C1CCC(S(=O)(=O)c2nc[c]n2CO)NC1 + hydrogen atom ([H]) | 121.3 |
| C-H | O=S(=O)(c1nnn[nH]1)C1CCC(S(=O)(=O)c2nccn2[CH]O)NC1 + hydrogen atom ([H]) | 96.3 |
| O-H | [O]Cn1ccnc1S(=O)(=O)C1CCC(S(=O)(=O)c2nnn[nH]2)CN1 + hydrogen atom ([H]) | 110.4 |
| N-H | O=S(=O)(c1nnn[nH]1)C1CCC(S(=O)(=O)c2nccn2CO)[N]C1 + hydrogen atom ([H]) | 100.2 |
| C-H | O=S(=O)(c1nnn[nH]1)C1[CH]NC(S(=O)(=O)c2nccn2CO)CC1 + hydrogen atom ([H]) | 90.1 |

### O=[N+]([O-])C#CN1CSCC1O

| bond | radicals formed | bond dissociation enthalpy (kcal/mol) |
| --- | --- | --- |
| C-N | [C]#C[N+](=O)[O-] + OC1CSC[N]1 | 119.9 |
| C-O | O=[N+]([O-])C#CN1[CH]CSC1 + hydroxyl radical ([OH]) | 93.5 |
| C-H | O=[N+]([O-])C#CN1[CH]SCC1O + hydrogen atom ([H]) | 89.2 |
| C-H | O=[N+]([O-])C#CN1CS[CH]C1O + hydrogen atom ([H]) | 93.2 |
| C-H | O=[N+]([O-])C#CN1CSC[C]1O + hydrogen atom ([H]) | 95.0 |
| O-H | [O]C1CSCN1C#C[N+](=O)[O-] + hydrogen atom ([H]) | 109.5 |